Calculated geometry of NS(=O)(=O)[C@H]1CCN[C@H]2CCCC[C@H]12, C9H18N2O2S (isolated molecules, Å, at the energy minimum)

Rotational constants (GHz): 0.998, 0.484, 0.360

32
NS(=O)(=O)[C@H]1CCN[C@H]2CCCC[C@H]12 C9H18N2O2S
N 2.48 -2.12 2.20
S 2.14 -0.63 1.58
O 3.24 -0.30 0.73
O 1.74 0.22 2.65
C 0.69 -0.94 0.57
C -0.35 -1.73 1.36
C -1.58 -1.96 0.51
N -2.12 -0.67 0.10
C -1.18 0.06 -0.74
C -1.84 1.34 -1.25
C -0.89 2.15 -2.11
C 0.38 2.47 -1.33
C 1.05 1.21 -0.82
C 0.10 0.38 0.05
H 2.29 -2.16 3.19
H 3.44 -2.37 1.99
H 1.07 -1.53 -0.27
H -0.62 -1.17 2.25
H 0.07 -2.69 1.67
H -1.32 -2.59 -0.35
H -2.34 -2.48 1.09
H -2.99 -0.79 -0.40
H -0.87 -0.54 -1.61
H -2.16 1.92 -0.38
H -2.74 1.07 -1.80
H -0.63 1.59 -3.01
H -1.38 3.07 -2.44
H 1.08 3.03 -1.96
H 0.13 3.12 -0.48
H 1.95 1.46 -0.26
H 1.38 0.59 -1.66
H -0.20 0.97 0.92